Computed bond strengths of COc1ccno1 (gas phase, 298.15 K, machine-learned potential, ±0.4 kcal/mol)

bond	radicals formed	bond dissociation enthalpy (kcal/mol)
C-O	methyl radical, [CH3] + [O]c1ccno1	55.7
C-O	methoxy radical, C[O] + [c]1ccno1	109.0
C-H	[CH2]Oc1ccno1 + hydrogen atom, [H]	99.8
C-H	COc1[c]cno1 + hydrogen atom, [H]	121.8
C-H	COc1c[c]no1 + hydrogen atom, [H]	115.9